**Computed reaction energies (isolated molecules, 298.15 K, ±0.5 kcal/mol)**

| reaction | heat of reaction (kcal/mol) | Gibbs energy of reaction (kcal/mol) |
| --- | --- | --- |
| CC=CC(=O)CCN + ClCl ⇌ NCCC(=O)C=CCCl + Cl | -26.2 | -25.7 |
| CC=CC(=O)CF + [H][H] ⇌ CCCC(=O)CF | -27.1 | -18.4 |